# Heats of reaction (calculated, gas phase, 298.15 K, ±3 kJ/mol)

reaction                                                                                 reaction enthalpy (kJ/mol)  Gibbs energy of reaction (kJ/mol)
Cc1ccc(-c2ccc(N)[nH]2)c([N+](=O)[O-])c1 + O ⇌ Cc1ccc(-c2ccc(N)[nH]2)cc1 + O[N+](=O)[O-]  117.0                       107.1
Cc1ccc(-c2ccc(N)[nH]2)cc1Cl + Cl ⇌ Cc1ccc(-c2ccc(N)[nH]2)cc1 + ClCl                      128.7                       122.3
Cc1ccc(-c2cc(Cl)c(N)[nH]2)cc1 + Cl ⇌ Cc1ccc(-c2ccc(N)[nH]2)cc1 + ClCl                    119.6                       117.8
Cc1ccc(-c2ccc(N)[nH]2)cc1[N+](=O)[O-] + O ⇌ Cc1ccc(-c2ccc(N)[nH]2)cc1 + O[N+](=O)[O-]    124.3                       112.8
Nc1ccc(-c2ccc(CCl)cc2)[nH]1 + Cl ⇌ Cc1ccc(-c2ccc(N)[nH]2)cc1 + ClCl                      116.3                       110.4